Calculated positions (Å), a relaxed molecule. Atoms in no particular order

| atom | x (Å) | y (Å) | z (Å) |
| --- | --- | --- | --- |
| H1 | -1.467 | -1.617 | 0.446 |
| H2 | 1.722 | -0.618 | -1.288 |
| C3 | 1.230 | -0.013 | -0.547 |
| C4 | 1.791 | 1.093 | 0.176 |
| C5 | -1.152 | -1.095 | -0.460 |
| H6 | -1.562 | -2.776 | -1.751 |
| H7 | -2.015 | -0.521 | -0.800 |
| O8 | -0.331 | 0.792 | 0.828 |
| N9 | -1.174 | 2.974 | 3.163 |
| H10 | 2.780 | 1.506 | 0.110 |
| C11 | 0.797 | 1.527 | 0.985 |
| N12 | -0.270 | 2.727 | 2.528 |
| N13 | 0.788 | 2.576 | 1.903 |
| H14 | -0.454 | -1.596 | -2.448 |
| H15 | 0.107 | -2.699 | -1.192 |
| C16 | -0.050 | -0.161 | -0.124 |
| C17 | -0.740 | -2.100 | -1.526 |

SMILES: CCc1ccc(N=[N+]=[N-])o1